One bond to hydrogen stretched or pressed: computed positions (Å) and forces (kcal/mol/Å, ±0.2); atoms in the order of the SMILES, hydrogens last

molecule                            bond     relaxed length (Å)  length (Å)  force on H, away from its neighbour (kcal/mol/Å)  energy above the relaxed shape (kcal/mol)
CC(C)[C@@H]1C=C[C@H](C(F)(F)F)C=C1  C5–H22   1.082               0.952       153.8                                             8.8
CC(=O)O[C@H](CCCO)[S@@](C)=O        C7–H20   1.094               1.006       83.3                                              3.3
CN(/C=C\c1ccc([N+](=O)[O-])cc1)CCF  C1–H18   1.088               1.003       84.8                                              3.3
CC(=O)CC(=O)/N=C/C(C)(C)C           C10–H19  1.090               1.418       -102.8                                            22.8
O=[N+]([O-])C(=S)Cc1ccco1           C10–H16  1.072               1.288       -102.3                                            13.4
O=C(O)CC[C@H](O)[C@H](O)S           C8–H18   1.088               1.197       -61.4                                             3.7
CC#C/C=C/C=C/F                      C1–H9    1.088               1.306       -90.7                                             12.1
[N-]=[N+]=CC(=O)CO                  C6–H9    1.094               0.963       143.2                                             8.3

# CC(C)[C@@H]1C=C[C@H](C(F)(F)F)C=C1

26
positions, forces
C -2.014 -0.126 0.309 0.8 -0.5 0.5
C -1.228 0.828 1.199 0.2 0.2 -0.5
C -1.763 2.250 1.075 -1.0 -0.6 0.0
C 0.294 0.767 0.916 0.4 -2.6 0.6
C 0.631 1.124 -0.500 43.3 -134.3 47.2
C 1.290 0.327 -1.340 0.2 -2.1 2.3
C 1.793 -1.033 -0.958 0.0 -0.4 -0.5
C 1.223 -2.092 -1.885 0.2 0.0 -0.2
F -0.107 -2.179 -1.807 0.2 0.0 0.0
F 1.531 -1.835 -3.165 -0.2 0.1 0.2
F 1.718 -3.305 -1.601 -0.2 0.0 0.1
C 1.509 -1.381 0.473 0.0 0.4 -0.2
C 0.851 -0.569 1.298 -0.2 0.4 0.5
H -1.919 0.159 -0.739 0.0 0.1 -0.4
H -1.658 -1.152 0.405 -0.2 0.5 -0.1
H -3.071 -0.104 0.570 -0.5 -0.1 0.2
H -1.353 0.512 2.239 -0.1 -0.1 0.1
H -1.190 2.947 1.686 0.3 0.4 0.4
H -1.730 2.595 0.042 0.3 0.1 -0.4
H -2.803 2.293 1.398 0.8 0.1 -0.3
H 0.748 1.521 1.571 0.0 0.1 0.1
H 0.357 1.982 -0.808 -44.5 138.6 -49.5
H 1.497 0.658 -2.350 0.0 0.3 -0.1
H 2.873 -1.084 -1.137 0.1 -0.1 -0.1
H 1.874 -2.337 0.826 0.0 -0.1 0.1
H 0.687 -0.884 2.323 0.1 -0.1 -0.1

# CC(=O)O[C@H](CCCO)[S@@](C)=O

26
positions, forces
C 2.757 -1.560 -2.109 0.0 0.2 -0.7
C 2.238 -0.628 -1.058 -0.1 -0.6 -0.3
O 2.898 0.056 -0.328 0.3 0.4 0.3
O 0.875 -0.667 -1.026 0.0 -0.3 0.1
C 0.240 0.140 -0.037 -0.5 0.6 -0.1
C -1.041 -0.529 0.448 1.3 0.7 -0.8
C -1.007 -0.894 1.931 54.9 53.7 -13.5
C -1.268 0.300 2.839 1.7 0.7 -0.9
O -0.307 1.327 2.694 -0.2 0.6 0.4
S -0.048 1.799 -0.776 -0.1 -0.1 0.3
C -1.089 1.286 -2.142 -0.6 1.0 0.0
O -0.946 2.500 0.191 0.2 -0.1 -0.3
H 2.499 -2.583 -1.843 -0.1 -0.1 0.1
H 2.289 -1.338 -3.066 0.2 -0.1 0.3
H 3.833 -1.456 -2.182 -0.1 0.1 0.2
H 0.931 0.341 0.778 0.2 0.0 0.0
H -1.892 0.134 0.278 -0.1 0.1 0.0
H -1.190 -1.417 -0.167 -0.1 0.1 0.3
H -0.045 -1.344 2.185 1.4 1.2 -0.3
H -1.714 -1.585 2.116 -58.7 -57.2 14.9
H -2.273 0.687 2.645 0.0 -0.1 0.0
H -1.234 -0.023 3.880 0.0 0.1 -0.1
H -0.580 1.896 1.960 0.0 -0.1 0.0
H -1.351 2.195 -2.677 0.2 -0.5 0.2
H -1.987 0.807 -1.761 0.1 -0.1 0.1
H -0.525 0.616 -2.787 0.2 -0.3 -0.3

# CN(/C=C\c1ccc([N+](=O)[O-])cc1)CCF

29
positions, forces
C -0.981 -1.602 -0.673 -53.5 26.6 -52.5
N -0.273 -1.108 -1.832 -0.6 0.4 -2.2
C 1.016 -0.648 -1.782 -1.2 -0.3 0.3
C 1.730 -0.201 -0.724 0.6 0.1 0.2
C 1.249 0.204 0.596 0.0 0.0 0.0
C 0.035 0.887 0.762 -0.7 -0.2 -0.6
C -0.382 1.317 2.012 -0.9 0.3 0.4
C 0.429 1.066 3.108 0.2 0.0 -0.1
N -0.008 1.511 4.431 0.1 0.2 0.6
O -1.078 2.097 4.511 -0.1 -0.1 -0.1
O 0.723 1.269 5.383 -0.1 0.1 -0.2
C 1.649 0.417 2.984 -0.4 0.2 0.0
C 2.051 -0.003 1.727 0.2 -0.3 0.2
C -0.977 -1.036 -3.088 0.1 0.5 -0.3
C -1.663 0.294 -3.310 0.1 -0.2 0.2
F -2.612 0.494 -2.317 0.2 0.0 -0.3
H -1.612 -2.434 -0.984 -1.0 0.7 -0.8
H -0.313 -1.934 -0.003 56.6 -27.7 56.8
H -1.614 -0.854 -0.191 -1.2 0.1 -1.4
H 1.524 -0.716 -2.738 0.4 -0.1 -0.5
H 2.794 -0.095 -0.893 0.0 0.1 0.1
H -0.575 1.107 -0.104 0.4 0.0 0.2
H -1.312 1.847 2.147 0.6 -0.3 -0.2
H 2.255 0.251 3.861 0.2 -0.1 -0.1
H 2.998 -0.513 1.615 0.2 0.0 -0.1
H -0.269 -1.190 -3.908 -0.2 0.0 0.2
H -1.719 -1.835 -3.126 0.1 0.2 0.1
H -0.947 1.115 -3.250 -0.1 -0.2 0.0
H -2.173 0.318 -4.273 -0.1 0.1 0.0

# CC(=O)CC(=O)/N=C/C(C)(C)C

27
positions, forces
C 2.805 -0.287 -2.977 0.1 0.1 0.3
C 2.292 -0.516 -1.582 0.5 0.4 0.2
O 2.397 0.315 -0.708 -0.2 -0.3 -0.2
C 1.638 -1.862 -1.322 0.3 -0.2 0.1
C 0.975 -1.900 0.033 0.8 -1.0 -0.1
O 1.384 -2.574 0.947 -0.4 0.4 -0.3
N -0.199 -1.133 0.099 -0.9 0.8 0.6
C -0.226 -0.186 0.948 -0.1 -1.7 -1.7
C -1.417 0.698 1.163 -7.5 6.5 1.8
C -2.591 0.281 0.291 -61.3 50.3 14.7
C -0.987 2.131 0.833 0.1 0.7 0.1
C -1.794 0.610 2.645 0.2 -0.3 1.2
H 3.396 0.623 -3.010 -0.3 -0.3 -0.1
H 3.399 -1.137 -3.310 0.0 0.0 0.0
H 1.957 -0.198 -3.657 0.0 0.0 -0.1
H 0.909 -2.065 -2.108 -0.2 0.2 0.0
H 2.408 -2.633 -1.363 -0.1 0.2 0.0
H 0.653 0.037 1.560 -0.4 0.3 0.0
H -3.690 1.146 0.527 79.4 -63.0 -17.4
H -2.330 0.331 -0.765 -5.2 4.6 0.4
H -2.898 -0.740 0.510 -5.8 3.5 1.6
H -0.719 2.223 -0.219 0.1 0.0 -0.1
H -0.127 2.433 1.431 0.3 -0.3 0.0
H -1.806 2.820 1.042 0.2 -0.8 -0.1
H -2.102 -0.401 2.911 0.1 0.2 -0.2
H -0.956 0.892 3.283 0.2 -0.2 -0.2
H -2.623 1.287 2.854 0.2 -0.1 -0.5

# O=[N+]([O-])C(=S)Cc1ccco1

16
positions, forces
O 0.136 2.614 -1.208 -0.2 0.2 0.2
N 0.797 1.621 -1.421 0.0 0.1 -0.3
O 1.994 1.482 -1.214 0.1 -0.2 0.0
C 0.107 0.416 -2.000 0.3 0.0 0.9
S -0.775 0.581 -3.319 -0.4 0.0 -0.9
C 0.391 -0.817 -1.190 -0.5 0.4 0.1
C -0.049 -0.643 0.220 1.2 0.1 0.8
C 0.605 -0.340 1.370 -0.4 -0.3 -1.3
C -0.398 -0.252 2.388 -2.0 0.4 3.4
C -1.579 -0.501 1.773 -90.0 -4.7 28.0
O -1.389 -0.738 0.447 -4.6 -0.1 1.9
H 1.465 -0.996 -1.204 0.3 -0.1 0.1
H -0.121 -1.652 -1.661 0.0 -0.2 -0.1
H 1.666 -0.191 1.472 -0.4 -0.1 0.2
H -0.255 -0.035 3.431 -0.1 0.0 0.0
H -2.798 -0.559 2.185 96.7 4.5 -33.0

# O=C(O)CC[C@H](O)[C@H](O)S

20
positions, forces
O -2.708 -0.107 -0.082 -0.4 -0.6 0.5
C -2.306 0.822 -0.733 0.2 0.5 -0.4
O -3.079 1.881 -1.040 0.0 0.1 0.0
C -0.925 0.959 -1.311 0.4 0.7 -0.2
C -0.008 -0.180 -0.901 0.9 -0.6 -0.6
C 0.410 -0.083 0.556 -2.6 -1.3 0.2
O 1.186 1.081 0.813 0.8 -0.5 0.1
C 1.163 -1.309 1.058 -30.6 -47.1 -2.9
O 1.533 -1.151 2.391 -1.0 -2.2 -1.6
S 2.639 -1.567 -0.028 -1.4 -0.2 0.9
H -3.943 1.712 -0.642 0.0 0.0 0.0
H -1.034 1.010 -2.395 0.0 0.0 0.3
H -0.518 1.921 -0.995 -0.2 -0.2 -0.1
H -0.506 -1.136 -1.068 0.1 0.1 0.2
H 0.886 -0.163 -1.531 -0.6 0.0 0.3
H -0.473 0.015 1.189 0.4 0.0 -0.4
H 2.017 0.980 0.333 -0.2 0.2 0.0
H 0.474 -2.285 0.991 34.5 50.6 3.9
H 1.820 -0.235 2.485 -0.2 0.5 -0.2
H 3.308 -2.254 0.902 0.1 0.0 0.0

# CC#C/C=C/C=C/F

15
positions, forces
C -1.206 -3.569 -0.497 -57.2 -20.6 46.7
C -0.689 -2.281 -0.049 -3.8 -4.3 1.2
C -0.259 -1.212 0.319 0.1 0.4 0.2
C 0.249 0.033 0.781 -0.2 -0.2 -0.6
C 0.336 1.131 0.007 0.3 0.5 0.3
C 0.855 2.393 0.486 -0.3 0.0 -0.8
C 0.930 3.463 -0.304 0.0 -0.2 0.2
F 1.412 4.630 0.142 -0.1 -0.2 0.0
H -2.191 -3.961 0.265 68.3 26.9 -53.2
H -0.427 -4.329 -0.464 -3.6 -1.3 3.1
H -1.574 -3.502 -1.519 -3.8 -1.0 2.3
H 0.578 0.082 1.812 0.2 -0.2 0.3
H 0.006 1.078 -1.023 0.0 0.0 -0.1
H 1.192 2.473 1.511 0.1 0.0 0.2
H 0.625 3.504 -1.340 0.1 0.0 0.1

# [N-]=[N+]=CC(=O)CO

11
positions, forces
N 1.716 -1.924 1.208 -0.1 0.1 -0.3
N 1.356 -1.424 0.261 0.2 -0.3 0.5
C 0.915 -0.825 -0.819 0.0 0.5 0.2
C -0.100 0.194 -0.688 -1.9 -1.4 -1.8
O -0.544 0.779 -1.661 0.3 0.0 -0.4
C -0.619 0.540 0.698 -102.6 -42.9 -77.2
O -1.584 1.544 0.613 -2.3 2.3 -1.4
H 1.343 -1.131 -1.756 0.2 -0.1 -0.4
H 0.120 0.825 1.246 109.0 43.5 82.0
H -1.038 -0.363 1.155 -2.1 -1.6 -1.8
H -1.664 1.743 -0.331 -0.7 -0.1 0.5